**Reaction thermochemistry, computed (gas phase, 298.15 K, from a machine-learned potential, ±3 kJ/mol)**

reaction: type, heat of reaction (kJ/mol), ΔG (kJ/mol), log10 K
OB(O)C[SiH3] + ClCl (chlorine) → OB(O)C([SiH3])Cl + Cl (hydrogen chloride): chlorination of a saturated carbon, -111, -108, 19.0
OB(O)[SiH2]Cc1ccc(F)cc1 + C (methane) → C[SiH2]B(O)O + Cc1ccc(F)cc1: exchange of groups with methane, 11, -4, 0.6
OB(O)[SiH2]Cc1cccs1 + ClCl (chlorine) → OB(O)[SiH2]C(Cl)c1cccs1 + Cl (hydrogen chloride): chlorination of a saturated carbon, -111, -109, 19.0